Interaction energies, computed (isolated molecules, molecules kept rigid in the shapes that they have in contact, zero with the same shapes far apart, ±0.004 eV)

NS(=O)(=O)CF and Oc1ccccc1, O···H

{"distance_angstrom": 1.58, "interaction_energy_ev": -0.201}
{"distance_angstrom": 1.78, "interaction_energy_ev": -0.377}
{"distance_angstrom": 1.98, "interaction_energy_ev": -0.417}
{"distance_angstrom": 2.18, "interaction_energy_ev": -0.395}
{"distance_angstrom": 2.38, "interaction_energy_ev": -0.350}
{"distance_angstrom": 2.68, "interaction_energy_ev": -0.275}
{"distance_angstrom": 2.98, "interaction_energy_ev": -0.209}
{"distance_angstrom": 3.48, "interaction_energy_ev": -0.130}
{"distance_angstrom": 3.98, "interaction_energy_ev": -0.082}
{"distance_angstrom": 4.98, "interaction_energy_ev": -0.035}
{"distance_angstrom": 5.98, "interaction_energy_ev": -0.016}
{"distance_angstrom": 7.98, "interaction_energy_ev": -0.005}

C=C/C=C/CN and CSC, H···S

{"distance_angstrom": 2.30, "interaction_energy_ev": -0.120}
{"distance_angstrom": 2.50, "interaction_energy_ev": -0.212}
{"distance_angstrom": 2.70, "interaction_energy_ev": -0.233}
{"distance_angstrom": 2.90, "interaction_energy_ev": -0.221}
{"distance_angstrom": 3.10, "interaction_energy_ev": -0.196}
{"distance_angstrom": 3.40, "interaction_energy_ev": -0.153}
{"distance_angstrom": 3.70, "interaction_energy_ev": -0.116}
{"distance_angstrom": 4.20, "interaction_energy_ev": -0.071}
{"distance_angstrom": 4.70, "interaction_energy_ev": -0.044}
{"distance_angstrom": 5.70, "interaction_energy_ev": -0.018}
{"distance_angstrom": 6.70, "interaction_energy_ev": -0.009}
{"distance_angstrom": 8.70, "interaction_energy_ev": -0.003}

C#CC[P@@H]C and OC=O, P···O

{"distance_angstrom": 2.95, "interaction_energy_ev": -0.238}
{"distance_angstrom": 3.15, "interaction_energy_ev": -0.319}
{"distance_angstrom": 3.35, "interaction_energy_ev": -0.341}
{"distance_angstrom": 3.55, "interaction_energy_ev": -0.327}
{"distance_angstrom": 3.75, "interaction_energy_ev": -0.296}
{"distance_angstrom": 4.05, "interaction_energy_ev": -0.239}
{"distance_angstrom": 4.35, "interaction_energy_ev": -0.184}
{"distance_angstrom": 4.85, "interaction_energy_ev": -0.116}
{"distance_angstrom": 5.35, "interaction_energy_ev": -0.073}
{"distance_angstrom": 6.35, "interaction_energy_ev": -0.031}
{"distance_angstrom": 7.35, "interaction_energy_ev": -0.015}
{"distance_angstrom": 9.35, "interaction_energy_ev": -0.005}

FC[SiH3] and FC(F)F, F···C

{"distance_angstrom": 2.57, "interaction_energy_ev": -0.041}
{"distance_angstrom": 2.77, "interaction_energy_ev": -0.127}
{"distance_angstrom": 2.97, "interaction_energy_ev": -0.146}
{"distance_angstrom": 3.17, "interaction_energy_ev": -0.137}
{"distance_angstrom": 3.37, "interaction_energy_ev": -0.119}
{"distance_angstrom": 3.67, "interaction_energy_ev": -0.091}
{"distance_angstrom": 3.97, "interaction_energy_ev": -0.068}
{"distance_angstrom": 4.47, "interaction_energy_ev": -0.044}
{"distance_angstrom": 4.97, "interaction_energy_ev": -0.029}
{"distance_angstrom": 5.97, "interaction_energy_ev": -0.014}
{"distance_angstrom": 6.97, "interaction_energy_ev": -0.008}
{"distance_angstrom": 8.97, "interaction_energy_ev": -0.003}